Enthalpies of isomers (computed, isolated molecules, 298.15 K, ±0.009 eV)

**C11H13NO**

{"isomer": "Cc1ccc([C@H]2C[N@]2[C@H]2CO2)cc1", "delta_h_relative_to_the_lowest_isomer_listed_ev": 0.000}
{"isomer": "Cc1ccc([C@H]2C[N@]2[C@@H]2CO2)cc1", "delta_h_relative_to_the_lowest_isomer_listed_ev": 0.107}
{"isomer": "Cc1ccc([C@H]2C[N@@]2[C@@H]2CO2)cc1", "delta_h_relative_to_the_lowest_isomer_listed_ev": 0.208}
{"isomer": "Cc1ccc([C@H]2C[N@@]2[C@H]2CO2)cc1", "delta_h_relative_to_the_lowest_isomer_listed_ev": 0.235}

**C7H13O2P**

{"isomer": "C=C(O)CO/C=C/P(C)C", "delta_h_relative_to_the_lowest_isomer_listed_ev": 0.000}
{"isomer": "C=C(O)CO/C=C\\P(C)C", "delta_h_relative_to_the_lowest_isomer_listed_ev": 0.031}

**C8H11NO2**

{"isomer": "O=C1N[C@H](C2CC2)[C@H]1[C@@H]1CO1", "delta_h_relative_to_the_lowest_isomer_listed_ev": 0.000}
{"isomer": "O=C1N[C@H](C2CC2)[C@@H]1[C@H]1CO1", "delta_h_relative_to_the_lowest_isomer_listed_ev": 0.006}
{"isomer": "O=C1N[C@H](C2CC2)[C@H]1[C@H]1CO1", "delta_h_relative_to_the_lowest_isomer_listed_ev": 0.041}
{"isomer": "O=C1N[C@H](C2CC2)[C@@H]1[C@@H]1CO1", "delta_h_relative_to_the_lowest_isomer_listed_ev": 0.069}